Computed electron affinities of radicals (isolated molecules, 298.15 K, ±0.5 kcal/mol)

{"radical": "O=C[CH]C(O)CC1CC1", "anion": "O=C[CH-]C(O)CC1CC1", "electron_affinity_kcal_per_mol": 52.7}
{"radical": "[O]C(CC=O)CC1CC1", "anion": "O=CCC([O-])CC1CC1", "electron_affinity_kcal_per_mol": 57.4}
{"radical": "O=C[CH]C(O)C[N+](=O)[O-]", "anion": "O=C[CH-]C(O)C[N+](=O)[O-]", "electron_affinity_kcal_per_mol": 64.8}
{"radical": "[O]C(CF)C[N+](=O)[O-]", "anion": "O=[N+]([O-])CC([O-])CF", "electron_affinity_kcal_per_mol": 69.8}
{"radical": "[O]C(CC=O)C[N+](=O)[O-]", "anion": "O=CCC([O-])C[N+](=O)[O-]", "electron_affinity_kcal_per_mol": 72.7}
{"radical": "[O]C(CCO)C[N+](=O)[O-]", "anion": "O=[N+]([O-])CC([O-])CCO", "electron_affinity_kcal_per_mol": 75.7}